Bond dissociation enthalpy by substituent, computed (gas phase, 298.15 K, ±2 kJ/mol)

| substituent | molecule | product | bond dissociation enthalpy (kJ/mol) |
| --- | --- | --- | --- |
| dimethoxyphosphoryl | COP(=O)(OC)C(C)CS | COP(=O)(OC)C(C)[CH]S + [H] | 383.5 |
| methylsulfonyloxy | CC(CS)OS(C)(=O)=O | CC([CH]S)OS(C)(=O)=O + [H] | 389.0 |
| tert-butyl | CC(CS)C(C)(C)C | CC([CH]S)C(C)(C)C + [H] | 389.3 |
| mercapto | CC(S)CS | CC(S)[CH]S + [H] | 390.3 |
| vinyl | C=CC(C)CS | C=CC(C)[CH]S + [H] | 391.8 |
| amino | CC(N)CS | CC(N)[CH]S + [H] | 392.1 |
| ethyl | CCC(C)CS | CCC(C)[CH]S + [H] | 392.1 |
| phenyl | CC(CS)c1ccccc1 | CC([CH]S)c1ccccc1 + [H] | 392.1 |
| hydroperoxy | CC(CS)OO | CC([CH]S)OO + [H] | 392.3 |
| acetyl | CC(=O)C(C)CS | CC(=O)C(C)[CH]S + [H] | 392.4 |
| carboxy | CC(CS)C(=O)O | CC([CH]S)C(=O)O + [H] | 393.5 |
| methyl | CC(C)CS | CC(C)[CH]S + [H] | 393.6 |
| formyl | CC(C=O)CS | CC([CH]S)C=O + [H] | 393.7 |
| fluoro | CC(F)CS | CC(F)[CH]S + [H] | 394.7 |
| benzyl | CC(CS)Cc1ccccc1 | CC([CH]S)Cc1ccccc1 + [H] | 395.3 |
| ethynyl | C#CC(C)CS | C#CC(C)[CH]S + [H] | 396.2 |
| trifluoromethyl | CC(CS)C(F)(F)F | CC([CH]S)C(F)(F)F + [H] | 396.7 |
| acetoxy | CC(=O)OC(C)CS | CC(=O)OC(C)[CH]S + [H] | 397.0 |
| hydroxy | CC(O)CS | CC(O)[CH]S + [H] | 397.3 |
| azido | CC(CS)N=[N+]=[N-] | CC([CH]S)N=[N+]=[N-] + [H] | 397.7 |

| substituent | molecule | product | bond dissociation enthalpy (kJ/mol) |
| --- | --- | --- | --- |
| ethyl | CCCOCCC | CC[CH]OCCC + [H] | 398.5 |
| vinyl | C=CCOCCC | C=CCO[CH]CC + [H] | 398.6 |
| cyclopropyl | CCCOCC1CC1 | CC[CH]OCC1CC1 + [H] | 398.7 |
| methyl | CCCOCC | CC[CH]OCC + [H] | 398.7 |
| isopropyl | CCCOCC(C)C | CC[CH]OCC(C)C + [H] | 398.7 |
| H | CCCOC | CC[CH]OC + [H] | 398.7 |
| benzyl | CCCOCCc1ccccc1 | CC[CH]OCCc1ccccc1 + [H] | 400.1 |
| propynyl | CC#CCOCCC | CC#CCO[CH]CC + [H] | 400.5 |
| formyl | CCCOCC=O | CC[CH]OCC=O + [H] | 401.3 |
| ethynyl | C#CCOCCC | C#CCO[CH]CC + [H] | 401.5 |
| methoxy | CCCOCOC | CC[CH]OCOC + [H] | 401.6 |
| acetoxy | CCCOCOC(C)=O | CC[CH]OCOC(C)=O + [H] | 401.6 |
| hydroxy | CCCOCO | CC[CH]OCO + [H] | 402.0 |
| acetamido | CCCOCNC(C)=O | CC[CH]OCNC(C)=O + [H] | 402.2 |
| carbamoyl | CCCOCC(N)=O | CC[CH]OCC(N)=O + [H] | 402.2 |
| methoxycarbonyl | CCCOCC(=O)OC | CC[CH]OCC(=O)OC + [H] | 402.3 |
| trifluoromethyl | CCCOCC(F)(F)F | CC[CH]OCC(F)(F)F + [H] | 403.2 |
| cyano | CCCOCC#N | CC[CH]OCC#N + [H] | 404.8 |
| chloro | CCCOCCl | CC[CH]OCCl + [H] | 405.6 |
| nitro | CCCOC[N+](=O)[O-] | CC[CH]OC[N+](=O)[O-] + [H] | 407.4 |

| substituent | molecule | product | bond dissociation enthalpy (kJ/mol) |
| --- | --- | --- | --- |
| 4-(trifluoromethyl)phenyl | O=CN(CS)Cc1ccc(C(F)(F)F)cc1 | O=[C]N(CS)Cc1ccc(C(F)(F)F)cc1 + [H] | 396.6 |
| chloromethyl | O=CN(CS)CCCl | O=[C]N(CS)CCCl + [H] | 396.6 |
| H | CN(C=O)CS | CN([C]=O)CS + [H] | 397.7 |
| bromo | O=CN(CS)CBr | O=[C]N(CS)CBr + [H] | 398.3 |
| trifluoromethyl | O=CN(CS)CC(F)(F)F | O=[C]N(CS)CC(F)(F)F + [H] | 398.8 |
| 2-hydroxyethyl | O=CN(CS)CCCO | O=[C]N(CS)CCCO + [H] | 400.7 |
| dihydroxyboryl | O=CN(CS)CB(O)O | O=[C]N(CS)CB(O)O + [H] | 403.2 |